**Computed conformers (isolated molecules, atoms numbered as in the SMILES, hydrogens last, ±0.4 kJ/mol)**

**C=C(C)C/C=C/B(O)O**

conformer  shape                                                                                      relative energy (kJ/mol)
1          C1-C2-C4-C5 111°; C2-C4-C5-C6 116°; C5-C6-B7-O8 178°; C6-B7-O8-H19 0°; C6-B7-O9-H20 180°   0.0
2          C1-C2-C4-C5 110°; C2-C4-C5-C6 116°; C5-C6-B7-O8 -180°; C6-B7-O8-H19 180°; C6-B7-O9-H20 0°  0.4
3          C1-C2-C4-C5 -105°; C2-C4-C5-C6 15°; C5-C6-B7-O8 0°; C6-B7-O8-H19 180°; C6-B7-O9-H20 0°     0.8

**C=C(C)C/C=C/C(=O)O**

conformer  shape                                                                      relative energy (kJ/mol)
1          C1-C2-C4-C5 112°; C2-C4-C5-C6 117°; C5-C6-C7-O8 0°; C6-C7-O9-H19 -180°     0.0
2          C1-C2-C4-C5 -8°; C2-C4-C5-C6 117°; C5-C6-C7-O8 0°; C6-C7-O9-H19 180°       0.4
3          C1-C2-C4-C5 105°; C2-C4-C5-C6 -13°; C5-C6-C7-O8 0°; C6-C7-O9-H19 -180°     0.7
4          C1-C2-C4-C5 112°; C2-C4-C5-C6 116°; C5-C6-C7-O8 -180°; C6-C7-O9-H19 -180°  0.9
5          C1-C2-C4-C5 -9°; C2-C4-C5-C6 117°; C5-C6-C7-O8 -180°; C6-C7-O9-H19 -180°   1.5

19
C=C(C)C/C=C/C(=O)O conformer 1, 0.0 kJ/mol
C 1.036 -0.116 -2.737
C 0.409 -0.530 -1.635
C -1.016 -0.995 -1.641
C 1.106 -0.550 -0.295
C 0.528 0.467 0.639
C -0.090 0.179 1.785
C -0.638 1.259 2.628
O -0.593 2.440 2.390
O -1.222 0.766 3.742
H 0.532 -0.097 -3.693
H 2.066 0.210 -2.709
H -1.081 -2.030 -1.299
H -1.623 -0.397 -0.961
H -1.447 -0.932 -2.637
H 2.166 -0.337 -0.442
H 1.021 -1.543 0.151
H 0.604 1.509 0.348
H -0.210 -0.836 2.137
H -1.551 1.532 4.229

19
C=C(C)C/C=C/C(=O)O conformer 2, 0.4 kJ/mol
C -1.646 -0.284 -1.208
C -0.880 0.807 -1.159
C -1.029 1.936 -2.134
C 0.215 0.998 -0.136
C 0.257 -0.042 0.930
C 1.279 -0.877 1.128
C 1.223 -1.876 2.212
O 0.314 -2.035 2.988
O 2.344 -2.630 2.245
H -2.415 -0.382 -1.962
H -1.526 -1.100 -0.511
H -0.091 2.111 -2.665
H -1.805 1.726 -2.866
H -1.280 2.864 -1.617
H 1.177 1.048 -0.652
H 0.070 1.977 0.332
H -0.602 -0.130 1.586
H 2.167 -0.860 0.512
H 2.227 -3.249 2.976

19
C=C(C)C/C=C/C(=O)O conformer 3, 0.7 kJ/mol
C -1.727 -0.578 -1.702
C -1.125 -0.941 -0.568
C -1.841 -0.964 0.750
C 0.321 -1.355 -0.548
C 1.261 -0.330 0.015
C 0.958 0.947 0.256
C 1.987 1.860 0.786
O 3.132 1.580 1.038
O 1.490 3.104 0.968
H -1.195 -0.580 -2.644
H -2.764 -0.275 -1.714
H -1.325 -0.347 1.487
H -2.863 -0.605 0.651
H -1.868 -1.979 1.148
H 0.655 -1.599 -1.560
H 0.432 -2.274 0.035
H 2.276 -0.653 0.223
H -0.025 1.354 0.067
H 2.221 3.635 1.310

19
C=C(C)C/C=C/C(=O)O conformer 4, 0.9 kJ/mol
C -2.524 0.055 -1.324
C -1.493 0.553 -0.639
C -0.690 1.722 -1.124
C -1.064 -0.045 0.679
C 0.273 -0.711 0.570
C 1.364 -0.317 1.231
C 2.677 -0.969 1.104
O 3.666 -0.617 1.699
O 2.686 -2.015 0.249
H -2.823 0.480 -2.272
H -3.092 -0.787 -0.953
H 0.361 1.454 -1.235
H -0.735 2.541 -0.404
H -1.059 2.083 -2.081
H -1.806 -0.781 0.995
H -1.018 0.736 1.442
H 0.344 -1.554 -0.108
H 1.346 0.521 1.914
H 3.590 -2.350 0.257